Calculated electron affinities of radicals (gas phase, 298.15 K, from a machine-learned potential, ±1.9 kJ/mol)

| radical | anion | electron affinity (kJ/mol) |
| --- | --- | --- |
| CC(C)(C)CCO[O] | CC(C)(C)CCO[O-] | 132 |
| CC(=O)OCCO[O] | CC(=O)OCCO[O-] | 147 |
| CC(=O)CCCO[O] | CC(=O)CCCO[O-] | 161 |
| CC(=O)CC(C)O[O] | CC(=O)CC(C)O[O-] | 167 |
| CC(=O)C(C)O[O] | CC(=O)C(C)O[O-] | 177 |
| CC(C=O)O[O] | CC(C=O)O[O-] | 181 |
| CC(C#N)O[O] | CC(C#N)O[O-] | 195 |
| [CH2]C(=O)OCCOO | [CH2-]C(=O)OCCOO | 218 |
| CC(=O)[CH]CCOO | CC(=O)[CH-]CCOO | 225 |
| [CH2]C(=O)CCCOO | [CH2-]C(=O)CCCOO | 229 |
| CC(=O)[CH]C(C)OO | CC(=O)[CH-]C(C)OO | 241 |
| [CH2]C(=O)CC(C)OO | [CH2-]C(=O)CC(C)OO | 244 |
| [CH2]C(=O)C(C)OO | [CH2-]C(=O)C(C)OO | 245 |